Molecules relaxed and distorted: calculated positions (Å); atoms in the order of the SMILES, hydrogens last

C=CO[C@H](C#N)/C=C/c1ccc(Cl)cc1

Relaxed:
{"atoms": ["C", "C", "O", "C", "C", "N", "C", "C", "C", "C", "C", "C", "Cl", "C", "C", "H", "H", "H", "H", "H", "H", "H", "H", "H", "H"],
 "positions": [[-4.104, 2.468, 0.671], [-3.038, 2.517, 1.467], [-1.982, 1.656, 1.506], [-1.98, 0.612, 0.55], [-3.014, -0.396, 0.878], [-3.798, -1.21, 1.123], [-0.623, -0.018, 0.562], [0.135, -0.077, -0.536], [1.468, -0.679, -0.635], [2.238, -0.427, -1.772], [3.515, -0.957, -1.911], [4.023, -1.757, -0.898], [5.608, -2.43, -1.057], [3.275, -2.035, 0.24], [2.003, -1.497, 0.364], [-4.844, 3.246, 0.77], [-4.288, 1.688, -0.049], [-2.898, 3.296, 2.202], [-2.201, 1.012, -0.442], [-0.299, -0.416, 1.514], [-0.246, 0.367, -1.45], [1.835, 0.197, -2.559], [4.108, -0.756, -2.79], [3.684, -2.671, 1.01], [1.42, -1.735, 1.243]]}

9.941 eV higher:
{"atoms": ["C", "C", "O", "C", "C", "N", "C", "C", "C", "C", "C", "C", "Cl", "C", "C", "H", "H", "H", "H", "H", "H", "H", "H", "H", "H"],
 "positions": [[-4.211, 2.507, 0.574], [-3.135, 2.59, 1.486], [-1.918, 1.638, 1.491], [-1.845, 0.6, 0.696], [-2.991, -0.451, 1.022], [-3.938, -1.21, 1.089], [-0.722, 0.092, 0.577], [0.206, 0.031, -0.676], [1.578, -0.752, -0.792], [2.363, -0.439, -1.713], [3.58, -0.985, -1.899], [3.841, -1.806, -1.031], [5.67, -2.488, -1.119], [3.336, -1.973, 0.207], [2.055, -1.603, 0.411], [-5.083, 3.081, 0.709], [-4.308, 1.659, 0.003], [-2.949, 3.208, 2.172], [-2.232, 1.025, -0.454], [-0.302, -0.42, 1.494], [-0.173, 0.246, -1.397], [1.864, 0.226, -2.532], [4.144, -0.683, -2.889], [3.619, -2.646, 1.029], [1.373, -1.733, 1.141]]}

CS(=O)(=O)[C@@H]1CC[C@H](C2CCC2)CC1

Relaxed:
{"atoms": ["C", "S", "O", "O", "C", "C", "C", "C", "C", "C", "C", "C", "C", "C", "H", "H", "H", "H", "H", "H", "H", "H", "H", "H", "H", "H", "H", "H", "H", "H", "H", "H", "H", "H"],
 "positions": [[-3.761, -0.965, 1.996], [-2.327, 0.014, 2.331], [-2.012, -0.15, 3.722], [-2.561, 1.33, 1.802], [-1.021, -0.751, 1.382], [0.281, -0.02, 1.712], [1.441, -0.634, 0.931], [1.19, -0.644, -0.58], [1.249, 0.75, -1.177], [1.237, 0.891, -2.717], [2.255, 2.044, -2.572], [2.602, 1.498, -1.17], [-0.136, -1.343, -0.884], [-1.309, -0.735, -0.116], [-4.532, -0.572, 2.655], [-3.554, -2.003, 2.242], [-4.057, -0.849, 0.959], [-0.968, -1.779, 1.754], [0.471, -0.074, 2.783], [0.163, 1.034, 1.457], [2.359, -0.087, 1.152], [1.594, -1.662, 1.273], [1.992, -1.222, -1.051], [0.479, 1.398, -0.751], [0.29, 1.101, -3.21], [1.695, 0.017, -3.183], [3.054, 2.112, -3.305], [1.751, 3.006, -2.504], [2.793, 2.213, -0.373], [3.43, 0.787, -1.218], [-0.049, -2.401, -0.618], [-0.34, -1.302, -1.956], [-1.483, 0.295, -0.426], [-2.216, -1.297, -0.34]]}

2.715 eV higher:
{"atoms": ["C", "S", "O", "O", "C", "C", "C", "C", "C", "C", "C", "C", "C", "C", "H", "H", "H", "H", "H", "H", "H", "H", "H", "H", "H", "H", "H", "H", "H", "H", "H", "H", "H", "H"],
 "positions": [[-3.787, -0.95, 1.968], [-2.307, 0.039, 2.412], [-2.076, -0.039, 3.7], [-2.561, 1.288, 1.708], [-0.992, -0.709, 1.361], [0.284, -0.04, 1.717], [1.521, -0.63, 0.957], [1.194, -0.645, -0.6], [1.226, 0.771, -1.127], [1.281, 0.815, -2.729], [2.189, 2.054, -2.62], [2.557, 1.497, -1.153], [-0.139, -1.36, -0.902], [-1.268, -0.742, -0.132], [-4.517, -0.611, 2.594], [-3.602, -2.038, 2.261], [-4.062, -0.783, 1.007], [-0.985, -1.804, 1.806], [0.436, -0.069, 2.749], [0.15, 1.155, 1.471], [2.27, -0.06, 1.15], [1.587, -1.729, 1.294], [1.988, -1.233, -1.067], [0.488, 1.442, -0.782], [0.337, 0.997, -3.25], [1.723, 0.04, -3.196], [3.051, 2.09, -3.279], [1.789, 3.032, -2.526], [2.811, 2.146, -0.344], [3.466, 0.779, -1.218], [-0.057, -2.411, -0.602], [-0.367, -1.36, -1.962], [-1.486, 0.269, -0.43], [-2.247, -1.297, -0.334]]}